**Conformers of CC/C=N\OC(=O)CS(C)(=O)=O (computed, isolated molecules, atoms numbered as in the SMILES, hydrogens last, ±0.4 kJ/mol)**

conformer: shape | energy above the lowest (kJ/mol)
1: C1-C2-C3-N4 -82°; C3-N4-O5-C6 157°; N4-O5-C6-O7 -3°; O5-C6-C8-S9 100°; C6-C8-S9-C10 68° | 0.00
2: C1-C2-C3-N4 -85°; C3-N4-O5-C6 -134°; N4-O5-C6-O7 4°; O5-C6-C8-S9 -97°; C6-C8-S9-C10 -69° | 1.02
3: C1-C2-C3-N4 86°; C3-N4-O5-C6 -158°; N4-O5-C6-O7 -176°; O5-C6-C8-S9 92°; C6-C8-S9-C10 70° | 2.06
4: C1-C2-C3-N4 83°; C3-N4-O5-C6 158°; N4-O5-C6-O7 176°; O5-C6-C8-S9 -91°; C6-C8-S9-C10 -69° | 3.96